## Geometry and vibrations, calculated (isolated molecules, Å, at the energy minimum)

### CC(C)c1ccncc1-c1ccccc1, C14H15N

Frequencies (harmonic, cm-1): 43, 61, 80, 92, 130, 197, 228, 254, 259, 267, 317, 342, 363, 412, 459, 522, 557, 574, 595, 628, 653, 714, 736, 770, 795, 797, 852, 862, 916, 933, 937, 956, 976, 990, 997, 1007, 1013, 1024, 1053, 1073, 1097, 1108, 1140, 1151, 1173, 1199, 1207, 1234, 1259, 1300, 1312, 1338, 1353, 1360, 1384, 1403, 1422, 1434, 1478, 1492, 1497, 1509, 1510, 1522, 1540, 1602, 1623, 1636, 1653, 3032, 3035, 3077, 3107, 3113, 3115, 3119, 3159, 3171, 3177, 3180, 3190, 3191, 3198, 3209
Zero-point energy: 667 kJ/mol
Entropy at 298.15 K (vibrations below 60 cm^-1 counted as 60): 476.2 J/(mol K)
Rotational constants (GHz): 0.913, 0.467, 0.357

30
CC(C)c1ccncc1-c1ccccc1 C14H15N
C 1.127 1.929 -1.677
C 0.022 1.521 -0.703
C -1.039 2.617 -0.604
C -0.596 0.202 -1.106
C -1.325 0.108 -2.292
C -1.938 -1.084 -2.644
N -1.879 -2.191 -1.898
C -1.175 -2.106 -0.772
C -0.510 -0.958 -0.324
C 0.238 -1.040 0.953
C 1.603 -0.748 1.018
C 2.298 -0.867 2.215
C 1.639 -1.285 3.367
C 0.283 -1.585 3.313
C -0.412 -1.465 2.114
H 1.593 2.860 -1.353
H 1.900 1.164 -1.748
H 0.721 2.087 -2.677
H 0.464 1.399 0.284
H -0.587 3.545 -0.256
H -1.828 2.338 0.093
H -1.498 2.812 -1.574
H -1.430 0.967 -2.940
H -2.509 -1.157 -3.561
H -1.115 -3.010 -0.177
H 2.123 -0.438 0.121
H 3.354 -0.640 2.247
H 2.180 -1.378 4.298
H -0.237 -1.909 4.204
H -1.469 -1.689 2.075

### C[C@H](O)[C@@H](O)Br, C3H7BrO2

Frequencies (harmonic, cm-1): 102, 188, 219, 268, 288, 318, 444, 454, 566, 683, 714, 840, 949, 1044, 1075, 1113, 1175, 1224, 1288, 1310, 1375, 1401, 1433, 1460, 1496, 1505, 3056, 3062, 3138, 3148, 3154, 3735, 3780
Zero-point energy: 275 kJ/mol
Entropy at 298.15 K (vibrations below 60 cm^-1 counted as 60): 354.7 J/(mol K)
Rotational constants (GHz): 4.403, 1.295, 1.191

13
C[C@H](O)[C@@H](O)Br C3H7BrO2
C -0.523 -0.178 1.428
C 0.091 -0.544 0.094
O 1.494 -0.369 0.212
C -0.422 0.373 -1.010
O -0.025 1.668 -0.843
Br 0.273 -0.365 -2.741
H -0.130 -0.834 2.200
H -0.283 0.851 1.686
H -1.606 -0.286 1.391
H -0.151 -1.576 -0.166
H 1.896 -0.715 -0.593
H -1.498 0.339 -1.135
H 0.886 1.637 -0.521

### CSc1cc(N)on1, C4H6N2OS

Frequencies (harmonic, cm-1): 70, 157, 170, 192, 247, 299, 356, 431, 479, 587, 647, 703, 725, 739, 747, 906, 978, 985, 1006, 1026, 1091, 1152, 1349, 1361, 1430, 1467, 1484, 1509, 1630, 1683, 3063, 3163, 3164, 3283, 3579, 3689
Zero-point energy: 272 kJ/mol
Entropy at 298.15 K (vibrations below 60 cm^-1 counted as 60): 372.6 J/(mol K)
Rotational constants (GHz): 5.658, 1.002, 0.857

14
CSc1cc(N)on1 C4H6N2OS
C -2.540 -0.918 1.332
S -1.927 -1.050 -0.356
C -0.403 -0.233 -0.182
C 0.519 0.004 -1.239
C 1.528 0.666 -0.614
N 2.691 1.243 -1.057
O 1.269 0.821 0.687
N 0.009 0.235 0.971
H -3.515 -1.398 1.331
H -1.872 -1.426 2.020
H -2.636 0.126 1.615
H 0.428 -0.259 -2.276
H 3.386 1.357 -0.337
H 3.063 0.832 -1.895